Computed forces (eV/Å, ±0.009) and positions (Å), distorted molecules. Atoms in the order of the SMILES, hydrogens last

**CC(=O)O/C=C\[C@@H]1C[C@@H]1C(=O)O**

Energy above the relaxed shape: 8.017 eV

Forces:
C1 0.422 5.894 3.362
C2 4.187 -5.153 -2.048
O3 -2.083 1.519 1.510
O4 1.597 -0.164 -1.290
C5 -4.825 4.658 -1.396
C6 3.457 -4.967 -5.399
C7 -5.512 0.636 13.414
C8 9.585 -4.559 1.432
C9 1.758 7.266 -7.145
C10 -10.580 8.283 0.676
O11 8.414 -7.643 0.870
O12 -4.802 -2.863 -0.870
H13 -0.172 -0.654 -0.372
H14 -0.824 -1.754 0.023
H15 -0.915 -1.430 -1.609
H16 1.538 -1.948 2.719
H17 -2.823 2.291 1.076
H18 2.376 -0.472 -2.075
H19 -3.774 -0.343 -3.394
H20 -2.460 2.189 -1.850
H21 0.451 -1.295 2.255
H22 4.987 0.509 0.111

Positions:
C1 -3.017 -0.491 2.764
C2 -1.604 -0.730 2.719
O3 -0.835 -1.419 3.394
O4 -1.127 -0.491 1.471
C5 0.257 -1.112 1.143
C6 0.785 -0.566 0.070
C7 0.074 -0.106 -1.367
C8 0.244 -0.215 -2.712
C9 0.769 0.972 -1.847
C10 2.358 1.244 -1.852
O11 3.075 0.434 -1.688
O12 2.617 2.684 -1.706
H13 -3.333 -0.422 3.814
H14 -2.952 0.661 2.525
H15 -3.717 -0.902 2.137
H16 0.606 -1.670 1.888
H17 1.863 -1.250 -0.229
H18 -1.010 0.163 -0.828
H19 -0.555 -0.433 -3.225
H20 1.191 -1.098 -2.597
H21 0.292 1.877 -2.426
H22 3.507 2.641 -1.720

Bond to hydrogen, length, relaxed length, force on H away from its neighbour:
C1–H13 1.099 1.083 -0.347
C1–H14 1.178 1.088 -1.765
C1–H15 1.026 1.089 2.181
C5–H16 0.994 1.077 3.671
C6–H17 1.311 1.080 -3.761
C7–H18 1.240 1.079 -3.081
C8–H19 0.974 1.078 4.959
C8–H20 1.300 1.080 -3.443
C9–H21 1.175 1.078 -2.291
O12–H22 0.891 0.965 4.954

**CP(C)[C@@H]1CC[C@@H](OC(F)(F)F)C1=O**

Energy above the relaxed shape: 1.587 eV

Forces:
C1 -0.255 0.321 0.003
P2 0.966 -2.778 0.136
C3 4.667 4.991 -1.748
C4 -0.151 0.330 -0.068
C5 -0.022 -0.001 0.065
C6 -0.052 0.021 -0.004
C7 0.000 0.005 0.051
O8 0.018 0.010 -0.007
C9 -0.035 0.015 -0.010
F10 0.013 -0.010 0.004
F11 0.000 -0.007 0.003
F12 0.004 0.000 0.000
C13 -0.030 -0.067 -0.032
O14 -0.046 0.058 0.019
H15 -0.006 0.066 0.017
H16 -0.089 -0.028 -0.072
H17 0.011 0.001 0.015
H18 -1.885 -0.314 -1.339
H19 -1.914 -2.730 0.721
H20 -1.190 0.123 2.245
H21 -0.005 -0.001 -0.029
H22 -0.005 0.007 0.012
H23 -0.025 -0.003 0.010
H24 0.008 0.004 -0.005
H25 0.001 -0.006 0.001
H26 0.019 -0.007 0.009

Positions:
C1 -0.667 -0.310 2.224
P2 -2.039 -0.747 1.077
C3 -3.156 0.575 1.178
C4 -1.168 -0.609 -0.565
C5 -0.295 -1.848 -0.858
C6 0.980 -1.304 -1.521
C7 1.201 0.001 -0.783
O8 2.062 0.888 -1.483
C9 2.976 1.518 -0.732
F10 3.866 0.664 -0.204
F11 3.625 2.371 -1.497
F12 2.438 2.180 0.294
C13 -0.219 0.564 -0.664
O14 -0.499 1.735 -0.698
H15 -0.233 0.669 2.014
H16 0.112 -1.072 2.190
H17 -1.067 -0.301 3.237
H18 -3.781 0.790 0.388
H19 -2.333 1.689 0.885
H20 -3.403 0.948 2.101
H21 -1.953 -0.476 -1.310
H22 -0.812 -2.572 -1.483
H23 -0.034 -2.357 0.072
H24 0.802 -1.079 -2.573
H25 1.827 -1.980 -1.449
H26 1.582 -0.193 0.224

Bond to hydrogen, length, relaxed length, force on H away from its neighbour:
C1–H15 1.091 1.091 0.054
C1–H16 1.090 1.090 -0.042
C1–H17 1.089 1.089 0.010
C3–H18 1.030 1.090 2.105
C3–H19 1.416 1.089 -3.410
C3–H20 1.026 1.089 2.352
C4–H21 1.090 1.090 0.023
C5–H22 1.087 1.087 -0.009
C5–H23 1.092 1.092 0.004
C6–H24 1.090 1.090 0.004
C6–H25 1.086 1.086 0.005
C7–H26 1.094 1.094 0.016